Deprotonation enthalpies (computed, isolated molecules, 298.15 K, from a machine-learned potential, ±2 kJ/mol)

CC(=O)c1cccc(S(=O)(=O)NCC#N)c1

ion formed	atom	deprotonation enthalpy (kJ/mol)
CC(=O)c1cccc(S(=O)(=O)[N-]CC#N)c1	N	1363.0
CC(=O)c1cccc(S(=O)(=O)N[CH-]C#N)c1	C	1446.6
[CH2-]C(=O)c1cccc(S(=O)(=O)NCC#N)c1	C	1469.9

O=C(O)CNC(=O)CCl

ion formed	atom	deprotonation enthalpy (kJ/mol)
O=C([O-])CNC(=O)CCl	O	1381.0
O=C(O)C[N-]C(=O)CCl	N	1401.9
O=C(O)CNC(=O)[CH-]Cl	C	1445.8
O=C(O)[CH-]NC(=O)CCl	C	1478.4